# Acidities of N#Cc1ccc(C=CC=CB(O)O)cc1, calculated (isolated molecules, 298.15 K, machine-learned potential, ±3 kJ/mol)

ion formed,atom,deprotonation enthalpy (kJ/mol)
N#Cc1ccc(C=CC=CB([O-])O)cc1,O,1439